## Reaction enthalpies from bond strengths, computed (gas phase, 298.15 K, bond dissociation enthalpies in kJ/mol, from a machine-learned potential, ±1.9 kJ/mol)

N#Cc1cncnc1 + hydrogen, [H][H] -> pyrimidine, c1cncnc1 + hydrogen cyanide, C#N; broken C-C in N#Cc1cncnc1 552.9, H-H in hydrogen, [H][H] 435.4; formed C-H in pyrimidine, c1cncnc1 477.4, C-H in hydrogen cyanide, C#N 528.3; ΔH 988.3 - 1005.7 = -17.4 kJ/mol